Computed binding of pairs of molecules (gas phase, best geometry found, against the relaxed molecules far apart, from a machine-learned potential, ±0.004 eV)

{"pair": "CC(N)=O with CBr", "energy_gained_on_contact_ev": 0.203, "closest_contact": "O···H 2.25 Å"}
{"pair": "CN(C)CS with N#Cc1ccccc1", "energy_gained_on_contact_ev": 0.165, "closest_contact": "N···H 2.38 Å"}
{"pair": "C#C with C1CO1", "energy_gained_on_contact_ev": 0.168, "closest_contact": "H···O 2.16 Å"}
{"pair": "C1CCCC1 with C1=CCC=C1", "energy_gained_on_contact_ev": 0.136, "closest_contact": "H···H 2.46 Å"}
{"pair": "CCCP with O=c1cccc[nH]1", "energy_gained_on_contact_ev": 0.274, "closest_contact": "H···O 2.50 Å"}
{"pair": "C[C@@H]1COCO1 with C1CO1", "energy_gained_on_contact_ev": 0.169, "closest_contact": "O···H 2.48 Å"}
{"pair": "NCCO[SiH3] with NC=O", "energy_gained_on_contact_ev": 0.412, "closest_contact": "N···H 1.99 Å"}
{"pair": "FC(F)CCl with C1CO1", "energy_gained_on_contact_ev": 0.208, "closest_contact": "H···O 2.24 Å"}
{"pair": "CC(=O)NCF with CNC(C)=O", "energy_gained_on_contact_ev": 0.458, "closest_contact": "H···O 1.90 Å"}
{"pair": "FC/C=C/CCl with F", "energy_gained_on_contact_ev": 0.268, "closest_contact": "F···H 1.76 Å"}
{"pair": "CC(C)C1=CC1 with OC=O", "energy_gained_on_contact_ev": 0.222, "closest_contact": "C···H 2.24 Å"}
{"pair": "COCCC=O with S", "energy_gained_on_contact_ev": 0.095, "closest_contact": "O···H 2.27 Å"}